Reaction enthalpies from bond strengths (calculated, gas phase, 298.15 K, bond dissociation enthalpies in kJ/mol, from a machine-learned potential, ±2 kJ/mol)

C=CN(C)C[N+](=O)[O-] + hydrogen ([H][H]) → CNC[N+](=O)[O-] + ethylene (C=C)
Broken: N-C in C=CN(C)C[N+](=O)[O-] 418.8, H-H in hydrogen ([H][H]) 435.4
Formed: N-H in CNC[N+](=O)[O-] 424.6, C-H in ethylene (C=C) 462.1
ΔH = 854.2 - 886.7 = -32.5 kJ/mol

C=CN(C)Cc1ccc(C(F)(F)F)cc1 + water (O) → C=C(O)N(C)Cc1ccc(C(F)(F)F)cc1 + hydrogen ([H][H])
Broken: C-H in C=CN(C)Cc1ccc(C(F)(F)F)cc1 447.7, O-H in water (O) 496.4
Formed: C-O in C=C(O)N(C)Cc1ccc(C(F)(F)F)cc1 452.3, H-H in hydrogen ([H][H]) 435.4
ΔH = 944.1 - 887.7 = 56.4 kJ/mol